Conformers, computed (isolated molecules, atoms numbered as in the SMILES, hydrogens last, machine-learned potential, ±0.4 kJ/mol):

**C#CN1CCN(SC)CC1**

conformer,shape,ΔE (kJ/mol)
1,C5-N6-S7-C8 -66°,0.0
2,C5-N6-S7-C8 115°,4.6
3,C5-N6-S7-C8 114°,7.9
4,C5-N6-S7-C8 -74°,13.3

**C=CN1CCN(C(C)(C)C)CC1**

conformer,shape,ΔE (kJ/mol)
1,C1-C2-N3-C4 143°; C5-N6-C7-C8 -172°,0.0
2,C1-C2-N3-C4 -12°; C5-N6-C7-C8 65°,27.0
3,C1-C2-N3-C4 -155°; C5-N6-C7-C8 66°,27.4

**C=CN1CCN(C(N)=O)CC1**

conformer,shape,ΔE (kJ/mol)
1,C1-C2-N3-C4 -9°; C5-N6-C7-N8 -173°; N6-C7-N8-H19 -166°,0.0
2,C1-C2-N3-C4 -142°; C5-N6-C7-N8 27°; N6-C7-N8-H19 34°,0.3
3,C1-C2-N3-C4 -12°; C5-N6-C7-N8 25°; N6-C7-N8-H19 33°,6.3
4,C1-C2-N3-C4 -12°; C5-N6-C7-N8 -173°; N6-C7-N8-H19 -34°,6.9
5,C1-C2-N3-C4 -11°; C5-N6-C7-N8 -177°; N6-C7-N8-H19 168°,13.9

**C=CN1CCN(C)CC1**

conformer,shape,ΔE (kJ/mol)
1,C1-C2-N3-C4 9°,0.0
2,C1-C2-N3-C4 -155°,32.7
3,C1-C2-N3-C4 -11°,33.1

**C=CN1CCN(CN)CC1**

conformer,shape,ΔE (kJ/mol)
1,C1-C2-N3-C4 8°; C5-N6-C7-N8 71°; N6-C7-N8-H20 -70°,0.0
2,C1-C2-N3-C4 8°; C5-N6-C7-N8 169°; N6-C7-N8-H20 -49°,0.1
3,C1-C2-N3-C4 8°; C5-N6-C7-N8 -62°; N6-C7-N8-H20 -60°,1.1
4,C1-C2-N3-C4 -144°; C5-N6-C7-N8 -61°; N6-C7-N8-H20 155°,5.4
5,C1-C2-N3-C4 155°; C5-N6-C7-N8 65°; N6-C7-N8-H20 -70°,30.8

**C=CN1CCN(Cc2ccccc2)CC1**

conformer,shape,ΔE (kJ/mol)
1,C1-C2-N3-C4 143°; C5-N6-C7-C8 -67°; N6-C7-C8-C9 128°,0.0
2,C1-C2-N3-C4 -8°; C5-N6-C7-C8 -67°; N6-C7-C8-C9 130°,0.1
3,C1-C2-N3-C4 144°; C5-N6-C7-C8 64°; N6-C7-C8-C9 90°,5.8
4,C1-C2-N3-C4 -144°; C5-N6-C7-C8 -170°; N6-C7-C8-C9 -128°,13.4
5,C1-C2-N3-C4 9°; C5-N6-C7-C8 -170°; N6-C7-C8-C9 54°,13.4